## Calculated conformers (gas phase, atoms numbered as in the SMILES, hydrogens last, ±0.004 eV)

### C=C(C)CC(O)(O)C(N)=O

conformer: shape | ΔE (eV)
- 1: C1-C2-C4-C5 95°; C2-C4-C5-O6 -58°; C4-C5-O6-H18 45°; C4-C5-O7-H19 105°; C4-C5-C8-N9 85°; hydrogen bond O7-H···O10 2.03 Å | 0.000
- 2: C1-C2-C4-C5 -111°; C2-C4-C5-O6 168°; C4-C5-O6-H18 153°; C4-C5-O7-H19 115°; C4-C5-C8-N9 73°; hydrogen bond O7-H···O10 1.96 Å | 0.053
- 3: C1-C2-C4-C5 97°; C2-C4-C5-O6 56°; C4-C5-O6-H18 156°; C4-C5-O7-H19 97°; C4-C5-C8-N9 96°; hydrogen bond O7-H···O10 2.06 Å | 0.064
- 4: C1-C2-C4-C5 118°; C2-C4-C5-O6 -55°; C4-C5-O6-H18 159°; C4-C5-O7-H19 105°; C4-C5-C8-N9 80°; hydrogen bond O7-H···O10 1.98 Å | 0.102

### C=C(C)CC(O)(O)CCl

- 1: C1-C2-C4-C5 -91°; C2-C4-C5-O6 57°; C4-C5-O6-H17 -50°; C4-C5-O7-H18 -176°; C4-C5-C8-Cl9 173° | 0.000
- 2: C1-C2-C4-C5 92°; C2-C4-C5-O6 -56°; C4-C5-O6-H17 43°; C4-C5-O7-H18 -172°; C4-C5-C8-Cl9 -61° | 0.048
- 3: C1-C2-C4-C5 113°; C2-C4-C5-O6 -171°; C4-C5-O6-H17 -69°; C4-C5-O7-H18 -173°; C4-C5-C8-Cl9 172° | 0.065
- 4: C1-C2-C4-C5 -35°; C2-C4-C5-O6 74°; C4-C5-O6-H17 173°; C4-C5-O7-H18 53°; C4-C5-C8-Cl9 -171° | 0.097
- 5: C1-C2-C4-C5 79°; C2-C4-C5-O6 170°; C4-C5-O6-H17 -177°; C4-C5-O7-H18 168°; C4-C5-C8-Cl9 180° | 0.128

### C=C(C)CC(O)(O)[Si](C)(C)C

- 1: C1-C2-C4-C5 91°; C2-C4-C5-O6 65°; C4-C5-O6-H19 -172°; C4-C5-O7-H20 43°; C4-C5-Si8-C9 -173° | 0.000
- 2: C1-C2-C4-C5 117°; C2-C4-C5-O6 68°; C4-C5-O6-H19 56°; C4-C5-O7-H20 -178°; C4-C5-Si8-C9 76° | 0.068
- 3: C1-C2-C4-C5 72°; C2-C4-C5-O6 -80°; C4-C5-O6-H19 173°; C4-C5-O7-H20 -54°; C4-C5-Si8-C9 171° | 0.100

### C=CC(C)(O)O

- 1: C1-C2-C3-C4 121°; C2-C3-O5-H13 180°; C2-C3-O6-H14 56° | 0.000
- 2: C1-C2-C3-C4 102°; C2-C3-O5-H13 -57°; C2-C3-O6-H14 -178° | 0.004
- 3: C1-C2-C3-C4 9°; C2-C3-O5-H13 -54°; C2-C3-O6-H14 178° | 0.066

### C=CC(O)(O)CC(C)(C)C

- 1: C1-C2-C3-O4 4°; C2-C3-O4-H14 -178°; C2-C3-O5-H15 56°; C2-C3-C6-C7 -60°; C3-C6-C7-C8 -173° | 0.000
- 2: C1-C2-C3-O4 -18°; C2-C3-O4-H14 -56°; C2-C3-O5-H15 -176°; C2-C3-C6-C7 -170°; C3-C6-C7-C8 -44° | 0.006
- 3: C1-C2-C3-O4 132°; C2-C3-O4-H14 -57°; C2-C3-O5-H15 -178°; C2-C3-C6-C7 -51°; C3-C6-C7-C8 -167° | 0.036
- 4: C1-C2-C3-O4 -8°; C2-C3-O4-H14 177°; C2-C3-O5-H15 57°; C2-C3-C6-C7 77°; C3-C6-C7-C8 -167° | 0.044
- 5: C1-C2-C3-O4 139°; C2-C3-O4-H14 -180°; C2-C3-O5-H15 56°; C2-C3-C6-C7 -168°; C3-C6-C7-C8 74° | 0.051

### C=CC(O)(O)CC(C)=O

- 1: C1-C2-C3-O4 7°; C2-C3-O4-H13 -163°; C2-C3-O5-H14 -67°; C2-C3-C6-C7 -175°; C3-C6-C7-C8 121°; hydrogen bond O4-H···O9 1.93 Å | 0.000
- 2: C1-C2-C3-O4 14°; C2-C3-O4-H13 70°; C2-C3-O5-H14 161°; C2-C3-C6-C7 179°; C3-C6-C7-C8 -120°; hydrogen bond O5-H···O9 1.93 Å | 0.012
- 3: C1-C2-C3-O4 128°; C2-C3-O4-H13 -164°; C2-C3-O5-H14 -71°; C2-C3-C6-C7 -178°; C3-C6-C7-C8 122°; hydrogen bond O4-H···O9 1.92 Å | 0.082
- 4: C1-C2-C3-O4 121°; C2-C3-O4-H13 -63°; C2-C3-O5-H14 -77°; C2-C3-C6-C7 69°; C3-C6-C7-C8 -155°; hydrogen bond O5-H···O9 1.91 Å | 0.104
- 5: C1-C2-C3-O4 134°; C2-C3-O4-H13 66°; C2-C3-O5-H14 67°; C2-C3-C6-C7 -63°; C3-C6-C7-C8 164°; hydrogen bond O4-H···O9 2.01 Å | 0.112